Calculated positions (Å), a relaxed molecule. Atoms in no particular order

atom x y z
C1 -0.617 1.276 -1.903
H2 0.222 -1.266 3.307
H3 -0.131 1.953 -2.604
B4 0.299 0.841 -0.720
C5 -0.110 -1.234 2.279
H6 1.631 -0.321 1.582
H7 -1.091 -1.634 2.060
H8 1.007 -1.122 -0.741
H9 -1.428 1.860 -1.447
H10 1.072 1.630 -0.259
H11 -0.687 -1.112 -0.311
C12 0.656 -0.719 1.319
C13 0.259 -0.602 -0.117
H14 -1.083 0.454 -2.444

Bonds of each atom but hydrogen, with their lengths:
C1: H3 1.089, B4 1.558, H9 1.099, H14 1.089
B4: C1 1.558, H10 1.197, C13 1.564
C5: H2 1.081, H7 1.082, C12 1.332
C12: C5 1.332, H6 1.085, C13 1.494
C13: B4 1.564, H8 1.104, H11 1.092, C12 1.494

Double bond: C5=C12

SMILES: C=CCBC

Atoms in the order of the SMILES: C5, C12, C13, B4, C1